## Heats of reaction, calculated (isolated molecules, 298.15 K, ±2 to 4 kJ/mol)

{"reaction": "NC(=S)NCc1ccccc1 + ClCl → NC(=S)NCc1ccccc1Cl + Cl", "delta_h_kj_per_mol": -127}
{"reaction": "NC(=S)NCc1ccccc1 + ClCl → NC(=S)NCc1ccc(Cl)cc1 + Cl", "delta_h_kj_per_mol": -121}
{"reaction": "NC(=S)NCc1ccccc1 + O[N+](=O)[O-] → NC(=S)NCc1ccc([N+](=O)[O-])cc1 + O", "delta_h_kj_per_mol": -126}
{"reaction": "NC(=S)NCc1ccccc1 + ClCl → NC(=S)NC(Cl)c1ccccc1 + Cl", "delta_h_kj_per_mol": -127}
{"reaction": "CSCC(=O)O + ClCl → CSC(Cl)C(=O)O + Cl", "delta_h_kj_per_mol": -105}
{"reaction": "CSCC(=O)O + OO → CS(=O)CC(=O)O + O", "delta_h_kj_per_mol": -224}
{"reaction": "CSCC(=O)O + C → CCSC + O=CO", "delta_h_kj_per_mol": 34}
{"reaction": "CSCC(=O)O + ClCl → O=C(O)CSCCl + Cl", "delta_h_kj_per_mol": -114}
{"reaction": "COC(=O)c1ccc2ccc(OC)nc2c1 + C → COC=O + COc1ccc2ccc(C)cc2n1", "delta_h_kj_per_mol": 39}
{"reaction": "COC(=O)c1ccc2ccc(OC)nc2c1 + ClCl → COC(=O)c1cc(Cl)c2ccc(OC)nc2c1 + Cl", "delta_h_kj_per_mol": -121}
{"reaction": "COC(=O)c1ccc2ccc(OC)nc2c1 + ClCl → COc1ccc2ccc(C(=O)OCCl)cc2n1 + Cl", "delta_h_kj_per_mol": -118}
{"reaction": "COC(=O)c1ccc2ccc(OC)nc2c1 + O[N+](=O)[O-] → COC(=O)c1ccc2ccc(OC)nc2c1[N+](=O)[O-] + O", "delta_h_kj_per_mol": -94}